## Isomers (computed, gas phase, 298.15 K)

### C8H15NO (±0.8 kJ/mol)

isomer: enthalpy above the lowest of these (kJ/mol)
- C1CC[C@@H]2NCO[C@@H]2CC1: 0.0
- C1CC[C@@H]2NCO[C@H]2CC1: 5.6

### C5H10O2 (±0.7 kJ/mol)

- C[C@@H]1C[C@H](O)CO1: 0.0
- C[C@@H]1C[C@@H](O)CO1: 2.1

### C16H25NO3S (±1.3 kJ/mol)

- C[C@@H](c1ccco1)[C@]12CCCCC[C@@]1(S(N)(=O)=O)CCC2: 0.0
- C[C@@H](c1ccco1)[C@@]12CCCCC[C@]1(S(N)(=O)=O)CCC2: 1.4
- C[C@@H](c1ccco1)[C@@]12CCCCC[C@@]1(S(N)(=O)=O)CCC2: 8.2
- C[C@@H](c1ccco1)[C@]12CCCCC[C@]1(S(N)(=O)=O)CCC2: 13.5

### C15H20O5 (±1.3 kJ/mol)

- O=C(c1ccoc1CO)[C@@]12CCCCC[C@@H]1OCOC2: 0.0
- O=C(c1ccoc1CO)[C@@]12CCCCC[C@H]1OCOC2: 3.6

### C11H15NO2S (±1 kJ/mol)

- CS(=O)(=O)c1cccc(/C=C/CCN)c1: 0.0
- CS(=O)(=O)c1cccc(/C=C\CCN)c1: 4.8

### C6H11NOS2 (±1.9 kJ/mol)

- CC(=O)N[C@@H]1SCC[C@H]1S: 0.0
- OC[C@@H]1N[C@H]2SCC[C@H]2S1: 64.4

### C10H12N2O (±1 kJ/mol)

- Cc1ccc(/C=N/C(=O)CN)cc1: 0.0
- Cc1ccc(/C=N\C(=O)CN)cc1: 13.0

### C10H16BrNO5 (±1.1 kJ/mol)

- CC[C@@]1(C)C[C@](Br)(C(=O)O)OCN1C(=O)OC: 0.0
- CC[C@@]1(C)C[C@@](Br)(C(=O)O)OCN1C(=O)OC: 6.1